Bond dissociation enthalpy by substituent, calculated (isolated molecules, 298.15 K, machine-learned potential, ±0.5 kcal/mol)

| substituent | molecule | product | bond dissociation enthalpy (kcal/mol) |
| --- | --- | --- | --- |
| phenyl | CSC(O)C(=O)OCc1ccccc1 | CSC(O)C([O])=O + [CH2]c1ccccc1 | 73.4 |
| mercapto | CSC(O)C(=O)OCS | CSC(O)C([O])=O + [CH2]S | 79.8 |
| carboxy | CSC(O)C(=O)OCC(=O)O | CSC(O)C([O])=O + [CH2]C(=O)O | 80.1 |
| carbamoyl | CSC(O)C(=O)OCC(N)=O | CSC(O)C([O])=O + [CH2]C(N)=O | 84.0 |
| hydroxymethyl | CSC(O)C(=O)OCCO | CSC(O)C([O])=O + [CH2]CO | 87.5 |

| substituent | molecule | product | bond dissociation enthalpy (kcal/mol) |
| --- | --- | --- | --- |
| cyano | CC(CCC#N)C(=O)O | [CH2]C(C)C(=O)O + [CH2]C#N | 84.5 |
| acetamido | CC(=O)NCCC(C)C(=O)O | [CH2]NC(C)=O + [CH2]C(C)C(=O)O | 85.2 |
| tert-butyl | CC(CCC(C)(C)C)C(=O)O | [CH2]C(C)C(=O)O + [CH2]C(C)(C)C | 89.7 |
| ethyl | CCCCC(C)C(=O)O | [CH2]CC + [CH2]C(C)C(=O)O | 89.7 |
| bromo | CC(CCBr)C(=O)O | [CH2]C(C)C(=O)O + [CH2]Br | 91.0 |

| substituent | molecule | product | bond dissociation enthalpy (kcal/mol) |
| --- | --- | --- | --- |
| H | CNC(=O)OCCl | C[N]C(=O)OCCl + [H] | 106.8 |
| methylthio | CSCNC(=O)OCCl | CSC[N]C(=O)OCCl + [H] | 108.5 |
| methyl | CCNC(=O)OCCl | CC[N]C(=O)OCCl + [H] | 108.5 |
| phenyl | O=C(NCc1ccccc1)OCCl | O=C([N]Cc1ccccc1)OCCl + [H] | 109.6 |
| carboxy | O=C(O)CNC(=O)OCCl | O=C(O)C[N]C(=O)OCCl + [H] | 110.0 |